**Bond lengths and angles, calculated (gas phase, atoms numbered as in the SMILES, hydrogens last)**

C=C(C)/C(=C/NC(C)=O)C1CC1:

bond: length (Å)
C1=C2: 1.343
C2-C3: 1.504
C2-C4: 1.470
C4=C5: 1.348
C5-N6: 1.388
N6-C7: 1.373
C7-C8: 1.507
C7=O9: 1.215
C4-C10: 1.492
C10-C11: 1.515
C11-C12: 1.498
C12-C10: 1.503

angle: value (degrees)
C1-C2-C3: 119.9
C1-C2-C4: 121.7
C3-C2-C4: 118.3
C2-C4-C5: 119.6
C2-C4-C10: 119.5
C5-C4-C10: 120.7
C4-C5-N6: 124.2
C5-N6-C7: 122.3
N6-C7-C8: 115.2
N6-C7-O9: 122.4
C8-C7-O9: 122.4
C4-C10-C11: 120.4
C4-C10-C12: 119.9
C11-C10-C12: 59.5

C=C(C)/C(=C/S)C1CC1:

bond: length (Å)
C1=C2: 1.342
C2-C3: 1.504
C2-C4: 1.475
C4=C5: 1.350
C5-S6: 1.744
C4-C7: 1.492
C7-C8: 1.512
C8-C9: 1.497
C9-C7: 1.505

angle: value (degrees)
C1-C2-C3: 119.7
C1-C2-C4: 121.6
C3-C2-C4: 118.6
C2-C4-C5: 119.2
C2-C4-C7: 119.2
C5-C4-C7: 121.5
C4-C5-S6: 129.1
C4-C7-C8: 119.9
C4-C7-C9: 120.0
C8-C7-C9: 59.5
C7-C8-C9: 60.0
C8-C9-C7: 60.5